# Proton affinities (computed, isolated molecules, 298.15 K, machine-learned potential, ±2 kJ/mol)

## CN(C)c1coc(C(C)(C)C)n1

{"ion_formed": "CN(C)c1coc(C(C)(C)C)[nH+]1", "atom": "N", "proton_affinity_kj_per_mol": 942}
{"ion_formed": "C[NH+](C)c1coc(C(C)(C)C)n1", "atom": "N", "proton_affinity_kj_per_mol": 930}

## CP(C)CC(C=O)=NO

{"ion_formed": "C[PH+](C)CC(C=O)=NO", "atom": "P", "proton_affinity_kj_per_mol": 947}
{"ion_formed": "CP(C)CC(C=O)=[NH+]O", "atom": "N", "proton_affinity_kj_per_mol": 852}

## COOC1CCCC1CO

{"ion_formed": "COOC1CCCC1C[OH2+]", "atom": "O", "proton_affinity_kj_per_mol": 876}
{"ion_formed": "CO[OH+]C1CCCC1CO", "atom": "O", "proton_affinity_kj_per_mol": 863}

## CC(CC(=O)O)OC(=O)CS(C)(=O)=O

{"ion_formed": "CC(CC(O)=[OH+])OC(=O)CS(C)(=O)=O", "atom": "O", "proton_affinity_kj_per_mol": 876}
{"ion_formed": "CC(CC(=O)O)OC(=[OH+])CS(C)(=O)=O", "atom": "O", "proton_affinity_kj_per_mol": 867}
{"ion_formed": "CC(CC(=O)[OH2+])OC(=O)CS(C)(=O)=O", "atom": "O", "proton_affinity_kj_per_mol": 817}

## CC(C)c1cccc(NC(=O)C[N+](=O)[O-])c1

{"ion_formed": "CC(C)c1cccc(NC(=[OH+])C[N+](=O)[O-])c1", "atom": "O", "proton_affinity_kj_per_mol": 855}

## C=Cc1cc(C2CC2)cc(SC)n1

{"ion_formed": "C=Cc1cc(C2CC2)cc(SC)[nH+]1", "atom": "N", "proton_affinity_kj_per_mol": 968}
{"ion_formed": "C=Cc1cc(C2CC2)cc([SH+]C)n1", "atom": "S", "proton_affinity_kj_per_mol": 852}